**Geometry, computed (gas phase, Å, at the energy minimum)**

37
C15H20O2
C 0.0961 4.5172 2.1080
C 1.2936 2.7726 0.9546
H 1.2727 -0.1076 2.5790
H 0.4790 0.0154 -1.0633
H -0.6874 1.1431 -0.3938
O -0.3485 -1.8795 -3.3452
C 0.9738 4.1185 1.1071
H 1.6121 -1.7382 -4.0129
H -1.1366 3.8639 3.7405
C -0.8477 -2.7449 0.2171
C -0.1335 2.2199 2.7985
H 1.9459 0.2323 0.9934
C -0.4569 3.5621 2.9558
H 1.9788 2.4676 0.1737
H -0.5369 -3.7858 0.1370
H 1.4109 4.8534 0.4456
H -1.7525 -2.7178 0.8298
H 1.1821 -2.0524 0.3470
H -2.0740 -2.7368 -1.5547
O 0.8910 -3.1259 -1.9580
C -1.5522 -0.7091 -1.0801
C 0.2458 -1.9240 0.8957
H -2.4514 -0.6076 -0.4669
H -0.9902 -0.3100 1.5777
C 0.7447 1.8056 1.7951
H 0.4151 -2.3044 1.9055
C -0.0943 -0.4371 0.9566
C 0.6483 -2.1164 -4.3439
H 0.7368 -3.1808 -4.5453
H -0.1520 5.5619 2.2298
H -0.5639 1.4823 3.4647
C -1.2055 -2.1994 -1.1631
C -0.4208 0.0863 -0.4396
C 1.0499 0.3449 1.6095
C -0.0951 -2.4625 -2.1593
H 0.3103 -1.5854 -5.2264
H -1.7876 -0.3214 -2.0694

Structure: COC(=O)[C@H]1CC[C@@H](Cc2ccccc2)CC1